Computed vibrations (isolated molecules, harmonic)

COc1ccc([C@@H]2C[C@@H]2C(C)(C)C)cc1, C14H20O

Harmonic vibrations (cm^-1): 39, 41, 62, 93, 144, 158, 208, 235, 252, 257, 283, 285, 295, 318, 352, 365, 391, 403, 428, 463, 503, 514, 527, 616, 647, 686, 695, 749, 818, 827, 846, 847, 868, 939, 947, 949, 953, 959, 980, 999, 1015, 1031, 1055, 1068, 1081, 1084, 1127, 1132, 1152, 1183, 1194, 1199, 1213, 1238, 1249, 1258, 1284, 1320, 1334, 1342, 1396, 1399, 1400, 1414, 1434, 1448, 1480, 1485, 1490, 1491, 1501, 1506, 1510, 1514, 1518, 1525, 1558, 1624, 1666, 3020, 3021, 3025, 3034, 3087, 3096, 3097, 3101, 3103, 3113, 3120, 3133, 3136, 3145, 3156, 3175, 3185, 3204, 3220, 3230
Zero-point energy: 809 kJ/mol
Entropy at 298.15 K (vibrations below 60 cm^-1 counted as 60): 509.3 J/(mol K)
Rotational constants (GHz): 1.277, 0.310, 0.298

COc1ccc([C@@H]2C[C@H]2C(C)(C)C)cc1, C14H20O

Harmonic vibrations (cm^-1): 23, 44, 46, 92, 107, 158, 200, 224, 246, 257, 275, 281, 289, 305, 348, 362, 386, 421, 427, 465, 488, 495, 542, 547, 645, 708, 726, 741, 821, 825, 838, 856, 920, 930, 946, 948, 951, 959, 970, 972, 1022, 1030, 1055, 1058, 1072, 1086, 1114, 1127, 1144, 1183, 1198, 1212, 1214, 1238, 1250, 1259, 1287, 1309, 1335, 1338, 1364, 1398, 1402, 1422, 1436, 1458, 1480, 1487, 1490, 1492, 1506, 1506, 1510, 1517, 1518, 1526, 1559, 1628, 1667, 3020, 3021, 3024, 3034, 3086, 3098, 3101, 3102, 3103, 3108, 3113, 3122, 3140, 3158, 3168, 3171, 3173, 3204, 3217, 3228
Zero-point energy: 808 kJ/mol
Entropy at 298.15 K (vibrations below 60 cm^-1 counted as 60): 515.1 J/(mol K)
Rotational constants (GHz): 1.621, 0.241, 0.236

COc1ccc([C@@H]2C[C@@H]2C(C)C)cc1, C13H18O

Harmonic vibrations (cm^-1): 22, 47, 65, 92, 140, 162, 205, 230, 242, 259, 289, 299, 328, 345, 400, 423, 448, 498, 508, 520, 603, 644, 697, 747, 771, 819, 823, 841, 854, 909, 928, 935, 948, 976, 976, 997, 1007, 1031, 1065, 1083, 1094, 1131, 1137, 1158, 1183, 1191, 1196, 1200, 1213, 1223, 1255, 1286, 1318, 1336, 1346, 1352, 1400, 1401, 1418, 1437, 1452, 1480, 1493, 1497, 1501, 1506, 1510, 1517, 1518, 1558, 1626, 1666, 3020, 3024, 3026, 3034, 3087, 3095, 3101, 3109, 3114, 3130, 3140, 3152, 3156, 3170, 3188, 3203, 3218, 3228
Zero-point energy: 736 kJ/mol
Entropy at 298.15 K (vibrations below 60 cm^-1 counted as 60): 491.3 J/(mol K)
Rotational constants (GHz): 1.371, 0.344, 0.334